## Proton affinities (computed, gas phase, 298.15 K, from a machine-learned potential, ±0.5 kcal/mol)

### ClC1CCSCC1

ion formed	atom	proton affinity (kcal/mol)
ClC1CC[SH+]CC1	S	201.3

### PCOc1ccccc1

ion formed	atom	proton affinity (kcal/mol)
[PH3+]COc1ccccc1	P	201.3
PC[OH+]c1ccccc1	O	189.9